Bond lengths and angles, calculated (isolated molecules, atoms numbered as in the SMILES, hydrogens last)

CCN1CC[C@H](C(=O)O)CC1=O

bond	length (Å)
C1-C2	1.521
C2-N3	1.457
N3-C4	1.457
C4-C5	1.514
C5-C6	1.515
C6-C7	1.505
C7=O8	1.203
C7-O9	1.349
C6-C10	1.528
C10-C11	1.517
C11=O12	1.222
C11-N3	1.362
C1-H13	1.088
C1-H14	1.090
C1-H15	1.089
C2-H16	1.086
C2-H17	1.091
C4-H18	1.096
C4-H19	1.091
C5-H20	1.091
C5-H21	1.089
C6-H22	1.094
O9-H23	0.965
C10-H24	1.093
C10-H25	1.087

angle	value (degrees)
C1-C2-N3	112.5
C2-N3-C4	116.5
C2-N3-C11	117.3
C4-N3-C11	124.5
N3-C4-C5	112.6
C4-C5-C6	109.1
C5-C6-C7	111.9
C5-C6-C10	108.8
C7-C6-C10	110.2
C6-C7-O8	125.7
C6-C7-O9	111.6
O8-C7-O9	122.7
C6-C10-C11	114.0
C10-C11-O12	119.9

c1ccc(CO[C@]23CNCC[C@H]2CCSC3)cc1

bond	length (Å)
C1:C2	1.389
C2:C3	1.393
C3:C4	1.391
C4-C5	1.507
C5-O6	1.420
O6-C7	1.439
C7-C8	1.534
C8-N9	1.454
N9-C10	1.458
C10-C11	1.527
C11-C12	1.532
C12-C13	1.531
C13-C14	1.519
C14-S15	1.803
S15-C16	1.802
C4:C17	1.396
C17:C18	1.388
C18:C1	1.393
C12-C7	1.538
C16-C7	1.531
C1-H19	1.081
C2-H20	1.081
C3-H21	1.083
C5-H22	1.092
C5-H23	1.091
C8-H24	1.092
C8-H25	1.092
N9-H26	1.013
C10-H27	1.093
C10-H28	1.090
C11-H29	1.091
C11-H30	1.093
C12-H31	1.095
C13-H32	1.094
C13-H33	1.091
C14-H34	1.092
C14-H35	1.089
C16-H36	1.091
C16-H37	1.092
C17-H38	1.082
C18-H39	1.081

angle	value (degrees)
C2-C1-C18	119.8
C1-C2-C3	120.0
C2-C3-C4	120.6
C3-C4-C5	121.4
C3-C4-C17	119.1
C5-C4-C17	119.5
C4-C5-O6	111.9
C5-O6-C7	117.8
O6-C7-C8	111.9
O6-C7-C12	103.0
O6-C7-C16	107.2
C8-C7-C12	110.5
C8-C7-C16	112.2
C12-C7-C16	111.6

C=C[C@](N)(C#N)C[S@](C)=O

bond	length (Å)
C1=C2	1.329
C2-C3	1.516
C3-N4	1.450
C3-C5	1.490
C5#N6	1.157
C3-C7	1.538
C7-S8	1.815
S8-C9	1.794
S8=O10	1.486
C1-H11	1.080
C1-H12	1.080
C2-H13	1.083
N4-H14	1.015
N4-H15	1.012
C7-H16	1.090
C7-H17	1.091
C9-H18	1.087
C9-H19	1.088
C9-H20	1.089

angle	value (degrees)
C1-C2-C3	123.6
C2-C3-N4	111.2
C2-C3-C5	107.1
C2-C3-C7	107.9
N4-C3-C5	112.8
N4-C3-C7	108.7
C5-C3-C7	108.9
C3-C5-N6	179.0
C3-C7-S8	112.5
C7-S8-C9	95.2
C7-S8-O10	106.8
C9-S8-O10	106.7

CC(=O)OCC(=O)/C=C(/O)P(C)C

bond	length (Å)
C1-C2	1.496
C2=O3	1.203
C2-O4	1.352
O4-C5	1.414
C5-C6	1.521
C6=O7	1.220
C6-C8	1.451
C8=C9	1.352
C9-O10	1.355
C9-P11	1.846
P11-C12	1.838
P11-C13	1.850
C1-H14	1.088
C1-H15	1.087
C1-H16	1.084
C5-H17	1.090
C5-H18	1.088
C8-H19	1.083
O10-H20	0.961
C12-H21	1.090
C12-H22	1.089
C12-H23	1.085
C13-H24	1.090
C13-H25	1.091
C13-H26	1.093

angle	value (degrees)
C1-C2-O3	126.1
C1-C2-O4	110.8
O3-C2-O4	123.1
C2-O4-C5	114.2
O4-C5-C6	111.4
C5-C6-O7	120.6
C5-C6-C8	115.2
O7-C6-C8	124.2
C6-C8-C9	122.3
C8-C9-O10	116.5
C8-C9-P11	123.9
O10-C9-P11	119.6
C9-P11-C12	100.3
C9-P11-C13	98.8